Molecules relaxed and distorted, calculated positions (Å). Atoms in the order of the SMILES, hydrogens last

CSC[C@@H](O)[C@H](O)S

Relaxed:
atom,x (Å),y (Å),z (Å)
C1,-0.050,2.657,0.899
S2,-1.327,1.576,0.231
C3,-0.396,0.681,-1.032
C4,0.454,-0.480,-0.546
O5,1.522,0.048,0.217
C6,-0.302,-1.503,0.288
O7,0.680,-2.420,0.731
S8,-1.653,-2.311,-0.607
H9,-0.544,3.306,1.620
H10,0.374,3.270,0.106
H11,0.733,2.086,1.384
H12,0.249,1.387,-1.556
H13,-1.138,0.312,-1.737
H14,0.847,-1.004,-1.429
H15,1.967,-0.703,0.622
H16,-0.785,-0.997,1.127
H17,0.246,-3.095,1.259
H18,-0.876,-2.809,-1.578

625.5 kJ/mol higher:
atom,x (Å),y (Å),z (Å)
C1,0.008,2.623,0.899
S2,-1.287,1.585,0.344
C3,-0.268,0.811,-1.021
C4,0.459,-0.443,-0.384
O5,1.470,0.104,0.294
C6,-0.255,-1.386,0.210
O7,0.672,-2.407,0.623
S8,-1.859,-2.331,-0.530
H9,-0.561,3.424,1.667
H10,0.306,3.308,0.002
H11,0.676,2.198,1.285
H12,0.180,1.215,-1.627
H13,-1.085,0.282,-1.705
H14,0.993,-1.005,-1.393
H15,1.928,-0.750,0.758
H16,-0.632,-1.035,1.136
H17,0.284,-3.108,1.234
H18,-0.713,-2.772,-1.580

C[S@@](=O)CO/C=C\c1ccc(N)cc1

Relaxed:
atom,x (Å),y (Å),z (Å)
C1,0.435,2.148,2.549
S2,0.646,3.724,1.720
O3,2.015,3.736,1.150
C4,-0.509,3.379,0.343
O5,-0.437,2.092,-0.192
C6,0.691,1.823,-0.930
C7,1.027,0.583,-1.302
C8,0.375,-0.690,-1.010
C9,1.000,-1.867,-1.441
C10,0.452,-3.117,-1.199
C11,-0.757,-3.237,-0.512
N12,-1.286,-4.494,-0.212
C13,-1.391,-2.072,-0.076
C14,-0.839,-0.824,-0.321
H15,-0.603,2.039,2.860
H16,1.087,2.172,3.417
H17,0.725,1.348,1.871
H18,-1.517,3.521,0.727
H19,-0.276,4.147,-0.400
H20,1.298,2.683,-1.177
H21,1.932,0.529,-1.894
H22,1.936,-1.799,-1.979
H23,0.963,-4.007,-1.542
H24,-1.000,-5.223,-0.846
H25,-2.283,-4.501,-0.077
H26,-2.329,-2.146,0.460
H27,-1.360,0.056,0.018

33.8 kJ/mol higher:
atom,x (Å),y (Å),z (Å)
C1,0.451,2.159,2.584
S2,0.637,3.718,1.736
O3,2.011,3.720,1.132
C4,-0.529,3.342,0.334
O5,-0.438,2.071,-0.212
C6,0.651,1.816,-0.917
C7,1.043,0.584,-1.325
C8,0.375,-0.700,-1.027
C9,0.982,-1.879,-1.484
C10,0.455,-3.118,-1.179
C11,-0.740,-3.241,-0.513
N12,-1.274,-4.531,-0.185
C13,-1.379,-2.106,-0.047
C14,-0.834,-0.809,-0.298
H15,-0.580,2.037,2.862
H16,1.102,2.183,3.439
H17,0.723,1.343,1.886
H18,-1.516,3.495,0.717
H19,-0.278,4.144,-0.394
H20,1.319,2.683,-1.182
H21,1.915,0.530,-1.881
H22,1.956,-1.784,-1.998
H23,0.957,-4.020,-1.549
H24,-1.000,-5.245,-0.840
H25,-2.272,-4.488,-0.063
H26,-2.318,-2.124,0.435
H27,-1.358,0.061,0.029

COC(=O)/C(C)=C/CCl

26.0 kJ/mol higher:
atom,x (Å),y (Å),z (Å)
C1,-2.105,-1.487,-1.842
O2,-0.986,-1.108,-1.089
C3,-1.048,0.100,-0.568
O4,-1.983,0.847,-0.710
C5,0.174,0.478,0.253
C6,0.068,1.879,0.823
C7,1.138,-0.364,0.413
C8,2.412,-0.175,1.203
Cl9,2.412,-1.109,2.664
H10,-1.941,-2.491,-2.208
H11,-2.244,-0.825,-2.684
H12,-3.033,-1.438,-1.203
H13,0.082,2.600,-0.008
H14,-0.875,2.011,1.409
H15,0.959,2.081,1.474
H16,1.063,-1.367,-0.025
H17,2.518,0.897,1.467
H18,3.269,-0.495,0.601

Relaxed:
atom,x (Å),y (Å),z (Å)
C1,-2.121,-1.487,-1.851
O2,-0.976,-1.122,-1.074
C3,-1.039,0.110,-0.547
O4,-1.978,0.851,-0.715
C5,0.157,0.486,0.259
C6,0.094,1.869,0.829
C7,1.155,-0.395,0.417
C8,2.412,-0.149,1.170
Cl9,2.419,-1.112,2.688
H10,-1.928,-2.498,-2.191
H11,-2.235,-0.812,-2.694
H12,-3.019,-1.450,-1.241
H13,0.078,2.610,0.031
H14,-0.832,1.994,1.389
H15,0.930,2.078,1.489
H16,1.054,-1.376,-0.026
H17,2.549,0.886,1.458
H18,3.278,-0.483,0.605

CS[C@@H]1CC[C@H](c2ccc(C)cc2)C1=O

40.1 kJ/mol higher:
atom,x (Å),y (Å),z (Å)
C1,-2.486,-2.476,-1.858
S2,-2.225,-2.425,-0.050
C3,-0.510,-2.965,0.131
C4,-0.117,-2.938,1.587
C5,0.210,-1.454,1.849
C6,0.919,-0.979,0.565
C7,0.830,0.473,0.285
C8,1.982,1.265,0.320
C9,1.840,2.641,0.057
C10,0.644,3.246,-0.271
C11,0.532,4.700,-0.576
C12,-0.527,2.406,-0.298
C13,-0.368,1.018,-0.036
C14,0.381,-1.908,-0.506
O15,0.576,-1.796,-1.733
H16,-1.721,-1.776,-2.306
H17,-3.472,-2.131,-2.018
H18,-2.305,-3.468,-2.187
H19,-0.431,-3.906,-0.380
H20,0.782,-3.549,1.749
H21,-0.899,-3.327,2.231
H22,-0.713,-0.896,1.972
H23,0.788,-1.307,2.748
H24,1.980,-1.274,0.631
H25,2.965,0.873,0.522
H26,2.733,3.266,0.110
H27,0.699,4.913,-1.606
H28,1.276,5.268,0.009
H29,-0.483,5.094,-0.302
H30,-1.477,2.840,-0.472
H31,-1.284,0.428,-0.084

Relaxed:
atom,x (Å),y (Å),z (Å)
C1,-2.459,-2.456,-1.822
S2,-2.238,-2.405,-0.037
C3,-0.515,-2.969,0.104
C4,-0.116,-2.940,1.576
C5,0.205,-1.464,1.848
C6,0.916,-0.988,0.573
C7,0.823,0.480,0.274
C8,1.952,1.294,0.309
C9,1.855,2.657,0.054
C10,0.629,3.245,-0.249
C11,0.529,4.711,-0.561
C12,-0.500,2.425,-0.283
C13,-0.407,1.064,-0.028
C14,0.353,-1.892,-0.530
O15,0.578,-1.783,-1.711
H16,-1.756,-1.795,-2.321
H17,-3.477,-2.122,-2.010
H18,-2.339,-3.471,-2.192
H19,-0.407,-3.931,-0.393
H20,0.781,-3.549,1.707
H21,-0.890,-3.337,2.229
H22,-0.718,-0.898,1.982
H23,0.816,-1.324,2.736
H24,1.973,-1.268,0.635
H25,2.916,0.860,0.538
H26,2.745,3.272,0.091
H27,0.703,4.893,-1.621
H28,1.267,5.283,-0.002
H29,-0.459,5.097,-0.316
H30,-1.464,2.860,-0.514
H31,-1.297,0.446,-0.063

N#Cc1ccc([C@@H](CO)CC(F)F)cc1

Relaxed:
atom,x (Å),y (Å),z (Å)
N1,2.197,-3.067,4.105
C2,1.787,-2.467,3.203
C3,1.272,-1.727,2.087
C4,-0.103,-1.520,1.963
C5,-0.603,-0.808,0.883
C6,0.258,-0.299,-0.094
C7,-0.261,0.483,-1.279
C8,-1.168,-0.341,-2.183
O9,-2.399,-0.579,-1.516
C10,-0.962,1.776,-0.857
C11,-0.041,2.708,-0.122
F12,-0.695,3.858,0.186
F13,1.011,3.051,-0.921
C14,1.630,-0.510,0.046
C15,2.143,-1.218,1.124
H16,-0.771,-1.918,2.713
H17,-1.667,-0.661,0.787
H18,0.601,0.756,-1.891
H19,-1.339,0.217,-3.109
H20,-0.674,-1.284,-2.432
H21,-2.947,-1.131,-2.074
H22,-1.815,1.558,-0.215
H23,-1.333,2.306,-1.736
H24,0.370,2.298,0.799
H25,2.307,-0.109,-0.697
H26,3.207,-1.376,1.225

850.1 kJ/mol higher:
atom,x (Å),y (Å),z (Å)
N1,2.274,-3.089,4.342
C2,1.891,-2.543,3.292
C3,1.370,-1.768,2.086
C4,-0.166,-1.451,2.091
C5,-0.575,-0.735,0.986
C6,0.191,-0.131,-0.144
C7,-0.164,0.543,-1.391
C8,-1.310,-0.284,-2.277
O9,-2.189,-0.637,-1.396
C10,-0.889,1.665,-0.845
C11,-0.145,2.704,-0.020
F12,-0.589,3.807,0.180
F13,0.888,3.017,-0.996
C14,1.680,-0.476,0.068
C15,2.167,-1.244,1.190
H16,-0.839,-1.890,2.688
H17,-1.744,-0.696,0.777
H18,0.541,0.704,-1.848
H19,-1.258,0.186,-3.179
H20,-0.489,-1.200,-2.277
H21,-2.910,-1.143,-2.183
H22,-1.940,1.681,-0.353
H23,-1.183,2.285,-1.798
H24,0.342,2.383,0.834
H25,2.276,0.007,-0.592
H26,3.236,-1.349,1.039

CS[C@@H]1COC(=O)[C@H]1C#N

Relaxed:
atom,x (Å),y (Å),z (Å)
C1,-1.538,-0.729,1.996
S2,-1.719,-0.813,0.204
C3,-0.393,0.288,-0.299
C4,-0.557,0.675,-1.766
O5,0.754,1.049,-2.216
C6,1.710,0.518,-1.422
O7,2.876,0.670,-1.601
C8,1.024,-0.293,-0.315
C9,1.727,-0.229,0.956
N10,2.232,-0.174,1.995
H11,-2.338,-1.337,2.410
H12,-1.654,0.296,2.342
H13,-0.580,-1.127,2.319
H14,-0.411,1.184,0.322
H15,-0.906,-0.168,-2.364
H16,-1.217,1.523,-1.909
H17,0.989,-1.333,-0.651

108.4 kJ/mol higher:
atom,x (Å),y (Å),z (Å)
C1,-1.525,-0.698,1.989
S2,-1.683,-0.877,0.269
C3,-0.473,0.253,-0.222
C4,-0.531,0.737,-1.726
O5,0.838,1.059,-2.206
C6,1.730,0.492,-1.390
O7,2.841,0.648,-1.683
C8,1.005,-0.281,-0.379
C9,1.656,-0.270,0.953
N10,2.258,-0.190,2.002
H11,-2.335,-1.289,2.411
H12,-1.632,0.353,2.331
H13,-0.580,-1.203,2.308
H14,-0.385,1.162,0.329
H15,-0.870,-0.138,-2.362
H16,-1.290,1.547,-1.921
H17,0.958,-1.307,-0.651